Calculated positions (Å), relaxed molecules. Atoms in the order of the SMILES, hydrogens last

atom x y z
C1 -2.653 -0.088 0.002
C2 -1.480 -0.248 0.628
C3 -1.393 -0.178 2.129
C4 -0.253 -0.615 -0.123
C5 0.970 -0.113 0.138
N6 1.278 0.945 1.009
C7 2.705 1.164 1.144
C8 0.576 2.191 0.742
C9 -0.436 -1.626 -1.201
C10 -0.740 -1.188 -2.615
C11 0.566 -1.858 -2.293
H12 -3.552 0.134 0.561
H13 -2.737 -0.174 -1.072
H14 -2.356 0.092 2.556
H15 -0.638 0.532 2.460
H16 -1.096 -1.151 2.524
H17 1.824 -0.548 -0.372
H18 3.162 1.524 0.211
H19 2.884 1.906 1.920
H20 3.195 0.238 1.438
H21 0.741 2.881 1.569
H22 0.933 2.665 -0.183
H23 -0.491 2.016 0.645
H24 -0.985 -2.506 -0.886
H25 -0.708 -0.126 -2.807
H26 -1.480 -1.741 -3.174
H27 0.708 -2.876 -2.624
H28 1.455 -1.248 -2.324

Bonds of each atom but hydrogen, with their lengths:
C1: C2 1.339, H12 1.082, H13 1.081
C2: C1 1.339, C3 1.505, C4 1.485
C3: C2 1.505, H14 1.087, H15 1.088, H16 1.091
C4: C2 1.485, C5 1.348, C9 1.489
C5: C4 1.348, N6 1.405, H17 1.086
N6: C5 1.405, C7 1.450, C8 1.455
C7: N6 1.450, H18 1.100, H19 1.088, H20 1.088
C8: N6 1.455, H21 1.090, H22 1.099, H23 1.086
C9: C4 1.489, C10 1.511, C11 1.500, H24 1.084
C10: C9 1.511, C11 1.503, H25 1.080, H26 1.080
C11: C9 1.500, C10 1.503, H27 1.080, H28 1.079

Double bonds: C1=C2, C4=C5

SMILES: C=C(C)/C(=C\N(C)C)C1CC1

atom x y z
C1 2.519 -0.088 0.833
C2 1.339 0.361 0.404
C3 0.797 0.029 -0.940
O4 -0.520 -0.476 -0.929
C5 -0.666 -1.745 -0.273
C6 -0.788 -1.655 1.228
C7 -1.774 -1.015 1.875
B8 -2.986 -0.241 1.245
O9 -3.002 0.324 0.013
O10 -4.104 -0.146 2.023
S11 0.608 1.541 -1.978
C12 2.362 1.899 -2.115
O13 0.018 2.587 -1.115
H14 2.907 0.190 1.802
H15 3.122 -0.754 0.227
H16 0.734 1.026 1.005
H17 1.463 -0.651 -1.486
H18 -1.572 -2.167 -0.704
H19 0.175 -2.383 -0.553
H20 -0.025 -2.174 1.795
H21 -1.749 -1.069 2.959
H22 -2.146 0.308 -0.432
H23 -4.790 0.357 1.578
H24 2.432 2.817 -2.693
H25 2.783 2.040 -1.123
H26 2.860 1.087 -2.645

Bonds of each atom but hydrogen, with their lengths:
C1: C2 1.333, H14 1.080, H15 1.084
C2: C1 1.333, C3 1.487, H16 1.081
C3: C2 1.487, O4 1.411, S11 1.844, H17 1.097
O4: C3 1.411, C5 1.436
C5: O4 1.436, C6 1.509, H18 1.088, H19 1.092
C6: C5 1.509, C7 1.342, H20 1.083
C7: C6 1.342, B8 1.570, H21 1.086
B8: C7 1.570, O9 1.355, O10 1.365
O9: B8 1.355, H22 0.965
O10: B8 1.365, H23 0.960
S11: C3 1.844, C12 1.795, O13 1.479
C12: S11 1.795, H24 1.087, H25 1.087, H26 1.090
O13: S11 1.479

Double bonds: C1=C2, C6=C7, S11=O13

SMILES: C=C[C@@H](OC/C=C\B(O)O)[S@](C)=O

atom x y z
C1 -0.439 -1.304 2.490
S2 0.330 0.150 1.786
O3 1.799 -0.054 1.824
C4 -0.113 -0.189 0.058
C5 -1.558 0.127 -0.285
O6 -2.547 -0.200 0.320
N7 -1.537 0.861 -1.455
C8 -0.264 1.131 -1.936
O9 -0.008 1.645 -2.992
C10 0.725 0.689 -0.869
N11 1.838 -0.018 -1.456
H12 0.047 -2.184 2.072
H13 -0.281 -1.259 3.564
H14 -1.501 -1.279 2.251
H15 0.092 -1.242 -0.142
H16 -2.378 1.132 -1.941
H17 1.008 1.608 -0.333
H18 2.554 -0.150 -0.750
H19 2.231 0.535 -2.208

Bonds of each atom but hydrogen, with their lengths:
C1: S2 1.789, H12 1.089, H13 1.086, H14 1.089
S2: C1 1.789, O3 1.484, C4 1.816
O3: S2 1.484
C4: S2 1.816, C5 1.518, C10 1.527, H15 1.091
C5: C4 1.518, O6 1.205, N7 1.381
O6: C5 1.205
N7: C5 1.381, C8 1.387, H16 1.008
C8: N7 1.387, O9 1.202, C10 1.521
O9: C8 1.202
C10: C4 1.527, C8 1.521, N11 1.443, H17 1.101
N11: C10 1.443, H18 1.014, H19 1.013

Double bonds: S2=O3, C5=O6, C8=O9

SMILES: C[S@@](=O)[C@H]1C(=O)NC(=O)[C@@H]1N

atom x y z
N1 -3.700 -1.107 -3.101
C2 -2.682 -0.855 -2.614
C3 -1.392 -0.493 -2.025
C4 -0.863 0.811 -2.626
S5 0.762 1.266 -1.986
C6 0.263 2.081 -0.455
O7 -0.394 1.260 0.480
C8 0.336 0.321 1.163
C9 1.716 0.173 1.075
C10 2.340 -0.812 1.839
C11 1.606 -1.644 2.671
C12 0.224 -1.489 2.744
C13 -0.412 -0.512 1.993
H14 -1.511 -0.389 -0.947
H15 -0.682 -1.300 -2.202
H16 -0.746 0.706 -3.704
H17 -1.559 1.630 -2.448
H18 -0.451 2.866 -0.691
H19 1.166 2.529 -0.040
H20 2.309 0.791 0.421
H21 3.412 -0.926 1.768
H22 2.101 -2.406 3.254
H23 -0.362 -2.130 3.387
H24 -1.482 -0.373 2.042

Bonds of each atom but hydrogen, with their lengths:
N1: C2 1.156
C2: N1 1.156, C3 1.464
C3: C2 1.464, C4 1.530, H14 1.090, H15 1.089
C4: C3 1.530, S5 1.805, H16 1.089, H17 1.089
S5: C4 1.805, C6 1.805
C6: S5 1.805, O7 1.407, H18 1.087, H19 1.090
O7: C6 1.407, C8 1.372
C8: O7 1.372, C9 1.391, C13 1.394
C9: C8 1.391, C10 1.394, H20 1.078
C10: C9 1.394, C11 1.387, H21 1.080
C11: C10 1.387, C12 1.393, H22 1.080
C12: C11 1.393, C13 1.387, H23 1.081
C13: C8 1.394, C12 1.387, H24 1.080

Triple bond: N1#C2
Aromatic bonds: C8:C9, C8:C13, C9:C10, C10:C11, C11:C12, C12:C13

SMILES: N#CCCSCOc1ccccc1

atom x y z
C1 -2.858 -0.250 1.053
C2 -1.918 -0.394 -0.136
C3 -0.479 -0.639 0.279
C4 0.222 0.490 1.036
C5 1.716 0.226 0.799
C6 1.797 -0.232 -0.660
C7 1.964 0.924 -1.644
C8 0.445 -0.895 -0.906
O9 0.143 -1.499 -1.907
H10 -2.837 -1.147 1.674
H11 -3.884 -0.096 0.725
H12 -2.577 0.595 1.680
H13 -2.240 -1.216 -0.777
H14 -1.954 0.510 -0.750
H15 -0.430 -1.551 0.889
H16 -0.066 1.450 0.599
H17 -0.034 0.520 2.093
H18 2.051 -0.574 1.462
H19 2.336 1.099 0.995
H20 2.586 -0.964 -0.834
H21 1.200 1.687 -1.487
H22 1.878 0.566 -2.668
H23 2.938 1.394 -1.515

Bonds of each atom but hydrogen, with their lengths:
C1: C2 1.523, H10 1.091, H11 1.088, H12 1.089
C2: C1 1.523, C3 1.518, H13 1.091, H14 1.093
C3: C2 1.518, C4 1.529, C8 1.524, H15 1.098
C4: C3 1.529, C5 1.536, H16 1.093, H17 1.088
C5: C4 1.536, C6 1.531, H18 1.092, H19 1.089
C6: C5 1.531, C7 1.527, C8 1.526, H20 1.090
C7: C6 1.527, H21 1.091, H22 1.088, H23 1.089
C8: C3 1.524, C6 1.526, O9 1.207
O9: C8 1.207

Double bond: C8=O9

SMILES: CC[C@@H]1CC[C@H](C)C1=O

atom x y z
C1 2.234 1.976 4.538
C2 1.633 1.140 3.505
C3 1.140 0.457 2.636
C4 0.566 -0.369 1.630
C5 0.369 0.030 0.359
C6 -0.211 -0.818 -0.660
C7 -0.409 -0.423 -1.926
C8 -1.024 -1.261 -2.998
C9 -2.320 -0.648 -3.527
H10 1.801 2.975 4.524
H11 3.306 2.068 4.382
H12 2.069 1.548 5.526
H13 0.280 -1.373 1.923
H14 0.658 1.035 0.071
H15 -0.493 -1.824 -0.365
H16 -0.124 0.589 -2.203
H17 -1.215 -2.264 -2.612
H18 -0.317 -1.368 -3.824
H19 -3.064 -0.581 -2.735
H20 -2.735 -1.245 -4.339
H21 -2.144 0.359 -3.906

Bonds of each atom but hydrogen, with their lengths:
C1: C2 1.458, H10 1.089, H11 1.087, H12 1.089
C2: C1 1.458, C3 1.210
C3: C2 1.210, C4 1.423
C4: C3 1.423, C5 1.347, H13 1.084
C5: C4 1.347, C6 1.447, H14 1.085
C6: C5 1.447, C7 1.341, H15 1.086
C7: C6 1.341, C8 1.493, H16 1.087
C8: C7 1.493, C9 1.528, H17 1.092, H18 1.093
C9: C8 1.528, H19 1.089, H20 1.090, H21 1.090

Double bonds: C4=C5, C6=C7
Triple bond: C2#C3

SMILES: CC#C/C=C/C=C/CC